## Heats of reaction, computed (gas phase, 298.15 K, ±0.7 kcal/mol)

reaction,ΔH (kcal/mol)
C#CC=CCc1ccc([N+](=O)[O-])cc1 + Cl = C#CCC(Cl)Cc1ccc([N+](=O)[O-])cc1,-13.2
O=CCC(O)[SiH3] = O=CCC(=O)[SiH3] + [H][H],20.6
C=CCC#CCCc1ccccc1 + [H][H] = C=CCC=CCCc1ccccc1,-39.0